Computed conformers (gas phase, atoms numbered as in the SMILES, hydrogens last, ±0.4 kJ/mol)

CC(=O)O[C@H]1CC[C@H](C(F)(F)F)C1=O:

{"conformer": "1", "shape": "C1-C2-O4-C5 -177°; C2-O4-C5-C6 -72°; C7-C8-C9-F10 174°", "delta_e_kj_per_mol": 0.00}
{"conformer": "2", "shape": "C1-C2-O4-C5 -180°; C2-O4-C5-C6 -68°; C7-C8-C9-F10 -59°", "delta_e_kj_per_mol": 3.34}
{"conformer": "3", "shape": "C1-C2-O4-C5 174°; C2-O4-C5-C6 156°; C7-C8-C9-F10 175°", "delta_e_kj_per_mol": 4.28}
{"conformer": "4", "shape": "C1-C2-O4-C5 178°; C2-O4-C5-C6 85°; C7-C8-C9-F10 -64°", "delta_e_kj_per_mol": 4.87}

CC(=O)O[C@H]1CC[C@@H](C(F)(F)F)C1=O:

{"conformer": "1", "shape": "C1-C2-O4-C5 174°; C2-O4-C5-C6 156°; C7-C8-C9-F10 59°", "delta_e_kj_per_mol": 0.00}
{"conformer": "2", "shape": "C1-C2-O4-C5 -179°; C2-O4-C5-C6 -67°; C7-C8-C9-F10 65°", "delta_e_kj_per_mol": 2.88}
{"conformer": "3", "shape": "C1-C2-O4-C5 179°; C2-O4-C5-C6 85°; C7-C8-C9-F10 -175°", "delta_e_kj_per_mol": 4.03}
{"conformer": "4", "shape": "C1-C2-O4-C5 -7°; C2-O4-C5-C6 164°; C7-C8-C9-F10 64°", "delta_e_kj_per_mol": 30.01}
{"conformer": "5", "shape": "C1-C2-O4-C5 -9°; C2-O4-C5-C6 163°; C7-C8-C9-F10 58°", "delta_e_kj_per_mol": 30.43}

CC(=O)O[C@H]1CC[C@H](C(N)=O)C1=O:

{"conformer": "1", "shape": "C1-C2-O4-C5 -179°; C2-O4-C5-C6 -72°; C7-C8-C9-N10 -168°; C8-C9-N10-H23 173°; hydrogen bond N10-H···O13 2.08 Å", "delta_e_kj_per_mol": 0.00}
{"conformer": "2", "shape": "C1-C2-O4-C5 174°; C2-O4-C5-C6 154°; C7-C8-C9-N10 -171°; C8-C9-N10-H23 18°; hydrogen bond N10-H···O13 2.15 Å", "delta_e_kj_per_mol": 3.39}
{"conformer": "3", "shape": "C1-C2-O4-C5 180°; C2-O4-C5-C6 88°; C7-C8-C9-N10 -172°; C8-C9-N10-H23 173°; hydrogen bond N10-H···O13 2.13 Å", "delta_e_kj_per_mol": 4.69}
{"conformer": "4", "shape": "C1-C2-O4-C5 -180°; C2-O4-C5-C6 -72°; C7-C8-C9-N10 179°; C8-C9-N10-H23 18°", "delta_e_kj_per_mol": 7.90}

CC(=O)O[C@H]1CC[C@@H](C(N)=O)C1=O:

{"conformer": "1", "shape": "C1-C2-O4-C5 -180°; C2-O4-C5-C6 -71°; C7-C8-C9-N10 171°; C8-C9-N10-H23 -170°; hydrogen bond N10-H···O13 2.22 Å", "delta_e_kj_per_mol": 0.00}
{"conformer": "2", "shape": "C1-C2-O4-C5 175°; C2-O4-C5-C6 156°; C7-C8-C9-N10 171°; C8-C9-N10-H23 -173°; hydrogen bond N10-H···O13 2.11 Å", "delta_e_kj_per_mol": 1.86}
{"conformer": "3", "shape": "C1-C2-O4-C5 179°; C2-O4-C5-C6 87°; C7-C8-C9-N10 172°; C8-C9-N10-H23 -173°; hydrogen bond N10-H···O13 2.15 Å", "delta_e_kj_per_mol": 3.37}
{"conformer": "4", "shape": "C1-C2-O4-C5 179°; C2-O4-C5-C6 -74°; C7-C8-C9-N10 162°; C8-C9-N10-H23 -20°; hydrogen bond N10-H···O13 2.02 Å", "delta_e_kj_per_mol": 7.55}